# Bond strengths, computed (gas phase, 298.15 K, some bonds left out, from a machine-learned potential, ±0.02 eV)

## CCCOB(O)O

| bond | radicals formed | bond dissociation enthalpy (eV) |
| --- | --- | --- |
| C-C | [CH2]C + [CH2]OB(O)O | 3.801 |
| C-C | [CH3] + [CH2]COB(O)O | 3.923 |
| C-H | CC[CH]OB(O)O + [H] | 4.192 |
| C-O | [CH2]CC + [O]B(O)O | 4.210 |
| C-H | C[CH]COB(O)O + [H] | 4.324 |
| C-H | [CH2]CCOB(O)O + [H] | 4.405 |
| O-H | CCCOB([O])O + [H] | 5.196 |
| B-O | CCC[O] + O[B]O | 5.889 |
| B-O | CCCO[B]O + [OH] | 6.441 |

## COB(O)O

| bond | radicals formed | bond dissociation enthalpy (eV) |
| --- | --- | --- |
| C-O | [CH3] + [O]B(O)O | 4.107 |
| C-H | [CH2]OB(O)O + [H] | 4.234 |
| O-H | COB([O])O + [H] | 5.207 |
| B-O | C[O] + O[B]O | 5.888 |
| B-O | CO[B]O + [OH] | 6.445 |

## COC(=O)COB(O)O

| bond | radicals formed | bond dissociation enthalpy (eV) |
| --- | --- | --- |
| C-H | COC(=O)[CH]OB(O)O + [H] | 3.819 |
| C-O | [CH3] + [O]C(=O)COB(O)O | 3.823 |
| C-C | CO[C]=O + [CH2]OB(O)O | 3.875 |
| C-O | [CH2]C(=O)OC + [O]B(O)O | 3.921 |
| C-O | C[O] + O=[C]COB(O)O | 4.304 |
| O-H | COC(=O)COB([O])O + [H] | 5.173 |
| B-O | COC(=O)C[O] + O[B]O | 5.964 |
| B-O | COC(=O)CO[B]O + [OH] | 6.478 |

## COCCOB(O)O

| bond | radicals formed | bond dissociation enthalpy (eV) |
| --- | --- | --- |
| C-O | [CH3] + [O]CCOB(O)O | 3.670 |
| C-C | [CH2]OC + [CH2]OB(O)O | 3.691 |
| C-O | C[O] + [CH2]COB(O)O | 3.748 |
| C-H | CO[CH]COB(O)O + [H] | 4.126 |
| C-H | COC[CH]OB(O)O + [H] | 4.168 |
| C-H | [CH2]OCCOB(O)O + [H] | 4.202 |
| C-O | [CH2]COC + [O]B(O)O | 4.227 |
| O-H | COCCOB([O])O + [H] | 5.138 |
| B-O | COCC[O] + O[B]O | 5.913 |
| B-O | COCCO[B]O + [OH] | 6.442 |

## C[Si](C)(C)COB(O)O

| bond | radicals formed | bond dissociation enthalpy (eV) |
| --- | --- | --- |
| C-Si | C[Si](C)C + [CH2]OB(O)O | 3.668 |
| C-O | [CH2][Si](C)(C)C + [O]B(O)O | 3.904 |
| C-H | C[Si](C)(C)[CH]OB(O)O + [H] | 3.987 |
| C-Si | [CH3] + C[Si](C)COB(O)O | 4.035 |
| C-H | [CH2][Si](C)(C)COB(O)O + [H] | 4.388 |
| O-H | C[Si](C)(C)COB([O])O + [H] | 5.177 |
| B-O | C[Si](C)(C)C[O] + O[B]O | 5.450 |
| B-O | C[Si](C)(C)CO[B]O + [OH] | 6.416 |

## N#CCOB(O)O

| bond | radicals formed | bond dissociation enthalpy (eV) |
| --- | --- | --- |
| C-O | [CH2]C#N + [O]B(O)O | 3.699 |
| C-H | N#C[CH]OB(O)O + [H] | 3.842 |
| C-C | [C]#N + [CH2]OB(O)O | 4.952 |
| O-H | N#CCOB([O])O + [H] | 5.241 |
| B-O | N#CC[O] + O[B]O | 5.963 |
| B-O | N#CCO[B]O + [OH] | 6.477 |